Relaxed molecules, calculated positions (Å). Atoms in no particular order

atom x y z
H1 1.503 -2.191 1.557
H2 2.115 3.933 -0.398
H3 -1.601 -2.451 -0.931
O4 -1.757 -0.465 -1.021
S5 0.735 2.564 -1.746
C6 -0.228 -1.620 0.479
H7 2.430 2.221 -0.064
H8 0.982 3.009 0.612
H9 -2.470 -1.669 2.073
C10 -1.139 0.721 -1.229
Si11 -1.165 -0.988 1.967
H12 -0.202 -1.664 -1.684
H13 0.916 0.176 -1.220
C14 0.175 0.953 -1.336
C15 1.009 -2.116 0.597
C16 1.652 2.960 -0.243
H17 -1.393 0.465 1.873
H18 1.564 -2.470 -0.266
H19 -1.859 1.521 -1.324
C20 -0.919 -1.606 -0.860
H21 -0.349 -1.280 3.162

Bonds of each atom but hydrogen, with their lengths:
O4: C10 1.353, C20 1.425
S5: C14 1.754, C16 1.805
C6: Si11 1.869, C15 1.338, C20 1.507
C10: O4 1.353, C14 1.339, H19 1.080
Si11: C6 1.869, H9 1.476, H17 1.474, H21 1.476
C14: S5 1.754, C10 1.339, H13 1.080
C15: H1 1.082, C6 1.338, H18 1.085
C16: H2 1.089, S5 1.805, H7 1.088, H8 1.087
C20: H3 1.088, O4 1.425, C6 1.507, H12 1.094

Double bonds: C6=C15, C10=C14

C10=C14 E: O4 and S5 on opposite sides

SMILES: C=C([SiH3])CO/C=C/SC

Atoms in the order of the SMILES: C15, C6, Si11, C20, O4, C10, C14, S5, C16

atom x y z
C1 -1.957 -0.634 -0.093
C2 1.363 0.915 -1.302
C3 -1.028 0.388 -0.668
H4 0.580 -1.025 -0.922
H5 -1.249 0.519 -1.730
H6 -1.934 -1.614 -0.557
H7 2.465 -0.708 2.291
H8 1.188 1.958 -1.042
H9 0.942 1.008 1.328
H10 -2.832 0.546 1.417
C11 0.443 -0.015 -0.530
C12 2.151 -0.724 1.232
H13 2.405 0.659 -1.149
H14 -3.431 -1.199 1.302
H15 0.090 -0.493 1.551
C16 -2.780 -0.420 0.932
C17 0.860 -0.014 0.938
O18 2.823 -1.296 0.408
Br19 1.088 0.796 -3.225
H20 -1.189 1.353 -0.181

Bonds of each atom but hydrogen, with their lengths:
C1: C3 1.496, H6 1.085, C16 1.332
C2: H8 1.089, C11 1.519, H13 1.084, Br19 1.946
C3: C1 1.496, H5 1.093, C11 1.531, H20 1.093
C11: C2 1.519, C3 1.531, H4 1.092, C17 1.526
C12: H7 1.105, C17 1.502, O18 1.207
C16: C1 1.332, H10 1.082, H14 1.081
C17: H9 1.097, C11 1.526, C12 1.502, H15 1.095
O18: C12 1.207
Br19: C2 1.946

Double bonds: C1=C16, C12=O18

C11 [C@@H]: H4, C2, C17 clockwise seen from C3

SMILES: C=CC[C@@H](CBr)CC=O

Atoms in the order of the SMILES: C16, C1, C3, C11, C2, Br19, C17, C12, O18

atom x y z
F1 -0.225 3.783 -0.879
C2 1.400 -0.268 0.732
H3 -2.458 -1.157 0.930
H4 -1.606 -3.237 0.076
C5 -0.434 2.517 -0.487
Cl6 2.970 -0.392 -0.099
H7 0.346 -0.481 -1.127
C8 0.315 0.167 -0.247
C9 -1.008 -2.348 -0.036
H10 -0.051 -2.443 -0.525
H11 1.502 0.460 1.531
C12 0.490 1.589 -0.673
H13 1.427 1.850 -1.144
H14 -1.399 2.370 -0.030
H15 1.174 -1.246 1.146
C16 -1.499 -1.203 0.437
O17 -0.945 0.038 0.396

Bonds of each atom but hydrogen, with their lengths:
F1: C5 1.342
C2: Cl6 1.781, C8 1.525, H11 1.086, H15 1.086
C5: F1 1.342, C12 1.323, H14 1.078
Cl6: C2 1.781
C8: C2 1.525, H7 1.093, C12 1.495, O17 1.420
C9: H4 1.077, H10 1.079, C16 1.333
C12: C5 1.323, C8 1.495, H13 1.081
C16: H3 1.079, C9 1.333, O17 1.360
O17: C8 1.420, C16 1.360

Double bonds: C5=C12, C9=C16

C8 [C@@H]: H7, C12, C2 clockwise seen from O17
C12=C5 E: C8 and F1 on opposite sides

SMILES: C=CO[C@@H](/C=C/F)CCl

Atoms in the order of the SMILES: C9, C16, O17, C8, C12, C5, F1, C2, Cl6